Calculated positions (pm), displacements from the relaxed shape (pm), forces (nN, ±0.014) and work on the way back, half of force times distance (zJ), distorted molecules. Atoms in the order of the SMILES, hydrogens last

**CC(=O)OCC(=O)OC(=O)CN**

atom x y z dx dy dz Fx Fy Fz work
C1 -362.3 -31.5 -233.7 0.0 0.0 0.0 -0.025 0.040 -0.029 0
C2 -269.7 13.8 -125.5 0.0 0.0 0.0 0.025 -0.010 0.005 0
O3 -277.6 -13.7 -8.8 0.0 0.0 0.0 -0.006 0.003 0.025 0
O4 -170.8 92.1 -175.6 0.0 0.0 0.0 -0.038 -0.004 -0.035 0
C5 -73.7 129.5 -80.4 0.0 0.0 0.0 0.007 0.010 0.038 0
C6 14.1 12.3 -43.7 0.0 0.0 0.0 -0.044 -0.010 -0.017 0
O7 15.1 -94.5 -95.8 0.0 0.0 0.0 -0.001 0.030 0.017 0
O8 92.3 47.8 64.0 0.0 0.0 0.0 -0.190 -0.125 -0.229 0
C9 212.3 -19.4 85.8 0.0 0.0 0.0 0.167 1.170 0.712 0
O10 281.7 -58.9 -2.5 0.0 0.0 0.0 -0.201 -0.204 0.505 0
C11 239.7 -18.8 237.1 -0.7 8.0 3.2 0.900 -8.914 -3.206 41
N12 368.7 -82.5 269.3 0.0 0.0 0.0 -0.551 1.516 0.382 0
H13 -392.5 53.0 -295.2 0.0 0.0 0.0 0.013 -0.024 0.009 0
H14 -448.7 -79.6 -189.5 0.0 0.0 0.0 0.012 0.000 0.002 0
H15 -309.3 -102.0 -297.5 0.0 0.0 0.0 0.006 -0.005 -0.003 0
H16 -11.9 205.9 -127.0 0.0 0.0 0.0 -0.010 -0.001 -0.002 0
H17 -119.1 169.3 10.1 0.0 0.0 0.0 0.010 -0.004 -0.020 0
H18 160.0 -85.5 278.6 0.0 0.0 0.0 0.668 1.227 -0.206 0
H19 230.2 73.8 274.6 0.0 0.0 0.0 -0.363 5.198 2.183 0
H20 377.9 -175.4 230.4 0.0 0.0 0.0 -0.524 0.177 -0.164 0
H21 443.0 -27.7 228.3 0.0 0.0 0.0 0.146 -0.072 0.032 0

Sum of the work: 41 zJ. Energy above the relaxed shape: 39 zJ

**CC(=O)O/C(=C\CC(=O)O)C1CC1**

atom x y z dx dy dz Fx Fy Fz work
C1 -296.6 -38.6 -109.9 0.0 -4.1 -3.0 -1.496 1.553 0.229 4
C2 -169.2 31.7 -85.1 -5.6 1.6 0.6 4.906 0.022 -2.292 14
O3 -106.3 110.3 -153.1 7.0 -3.9 2.0 -2.627 0.862 -0.790 12
O4 -102.7 -22.4 15.5 -0.8 -0.6 -8.6 0.860 -0.987 4.490 19
C5 29.9 23.9 47.7 1.6 0.1 -0.5 -5.330 2.447 -0.654 4
C6 122.1 -62.9 30.8 -6.4 -3.1 8.9 8.518 -2.688 -3.337 38
C7 107.3 -199.6 -45.8 1.0 -2.7 -9.3 2.666 -0.547 11.935 53
C8 74.7 -187.0 -177.5 -0.6 0.2 6.2 -2.662 0.299 -13.106 40
O9 -32.4 -204.4 -239.3 0.6 -0.2 -5.9 2.965 0.541 3.641 10
O10 185.3 -155.9 -252.1 1.3 -2.0 3.7 -1.798 0.729 -5.032 11
C11 44.7 158.2 105.7 7.5 -0.1 -1.9 -3.151 1.455 -2.209 10
C12 150.1 191.8 203.1 -0.8 -2.0 4.4 5.677 3.263 -0.766 7
C13 18.6 168.9 252.5 5.2 -4.7 -3.2 -5.229 0.848 3.833 22
H14 -279.1 -140.3 -147.6 -0.5 -6.9 1.2 0.217 0.991 -0.440 4
H15 -344.4 -51.4 -11.9 4.7 -5.4 0.5 -0.401 0.305 -0.686 2
H16 -352.0 30.6 -177.7 2.8 6.0 -1.0 -0.003 -1.789 0.716 6
H17 229.7 -19.3 39.7 0.2 7.2 -1.0 -3.132 -1.868 0.244 7
H18 24.5 -245.7 5.3 2.8 0.0 -5.6 -0.521 -0.831 0.177 1
H19 201.8 -262.3 -19.8 6.3 -4.6 3.8 -2.593 1.790 -1.628 15
H20 152.9 -145.6 -354.6 -1.1 -2.3 -7.7 1.443 -0.657 6.139 24
H21 -0.5 244.1 44.5 1.0 7.1 0.1 1.428 -2.486 1.366 8
H22 227.1 118.8 227.0 2.5 0.9 7.3 -0.279 0.235 -0.305 1
H23 190.5 298.8 197.4 1.2 4.4 4.8 -1.038 -2.795 0.244 6
H24 -44.0 254.7 287.8 -2.1 -5.4 -1.0 1.196 -1.271 -0.699 -3
H25 -2.3 79.3 313.2 1.7 -3.9 1.1 0.390 0.577 -1.070 1

Sum of the work: 317 zJ. Energy above the relaxed shape: 315 zJ

**C=CC/C=C/[C@@H]1C[C@H]1c1ccc(Cl)cc1**

atom x y z dx dy dz Fx Fy Fz work
C1 445.0 -91.8 319.1 0.0 0.0 0.0 0.017 0.013 -0.001 0
C2 317.2 -111.5 287.2 0.0 0.0 0.0 -0.031 0.016 0.004 0
C3 204.6 -21.0 328.1 0.0 0.0 0.0 -0.008 -0.005 0.039 0
C4 136.4 40.1 209.2 0.0 0.0 0.0 0.034 -0.019 0.014 0
C5 9.0 18.1 176.1 0.0 0.0 0.0 -0.021 -0.018 0.012 0
C6 -58.0 75.8 58.5 0.0 0.0 0.0 -0.071 -0.023 0.010 0
C7 -204.9 110.3 65.3 0.0 0.0 0.0 0.022 0.007 -0.018 0
C8 -160.3 -6.8 -16.6 0.0 0.0 0.0 0.009 0.027 0.014 0
C9 -163.5 -2.5 -165.3 0.0 0.0 0.0 -0.056 0.018 -0.045 0
C10 -62.6 -64.9 -238.9 0.0 0.0 0.0 -0.069 0.030 0.045 0
C11 -64.0 -64.6 -377.7 0.0 0.0 0.0 0.067 -0.032 -0.879 0
C12 -168.0 -0.4 -443.9 0.0 0.0 0.0 -0.019 0.001 -2.712 0
Cl13 -170.9 0.8 -634.5 -0.3 0.1 -17.3 0.069 -0.023 4.379 38
C14 -269.5 62.6 -373.6 0.0 0.0 0.0 -0.070 0.044 -0.836 0
C15 -266.5 61.0 -234.5 0.0 0.0 0.0 0.150 -0.102 0.047 0
H16 475.2 -7.0 379.3 0.0 0.0 0.0 -0.009 -0.017 -0.009 0
H17 522.3 -159.6 286.2 0.0 0.0 0.0 0.006 0.002 0.003 0
H18 289.8 -196.9 226.3 0.0 0.0 0.0 0.006 -0.005 -0.006 0
H19 130.9 -77.3 385.8 0.0 0.0 0.0 0.011 0.004 -0.007 0
H20 244.2 57.4 393.2 0.0 0.0 0.0 -0.006 -0.007 -0.018 0
H21 197.3 104.2 146.2 0.0 0.0 0.0 0.004 0.017 -0.015 0
H22 -51.5 -46.7 239.1 0.0 0.0 0.0 0.005 0.013 -0.012 0
H23 2.8 140.9 -2.9 0.0 0.0 0.0 0.035 0.024 -0.023 0
H24 -256.4 90.8 158.2 0.0 0.0 0.0 -0.002 0.002 0.009 0
H25 -236.7 199.3 12.9 0.0 0.0 0.0 -0.001 -0.012 0.009 0
H26 -179.4 -104.4 26.5 0.0 0.0 0.0 0.001 -0.001 -0.008 0
H27 18.4 -114.1 -186.5 0.0 0.0 0.0 -0.017 0.011 -0.052 0
H28 14.3 -112.7 -434.3 0.0 0.0 0.0 -0.016 0.006 0.052 0
H29 -349.5 111.8 -427.0 0.0 0.0 0.0 -0.022 0.013 0.031 0
H30 -345.9 109.3 -179.1 0.0 0.0 0.0 -0.021 0.018 -0.031 0

Sum of the work: 38 zJ. Energy above the relaxed shape: 44 zJ

**CC(=O)ONC(N)=S**

atom x y z dx dy dz Fx Fy Fz work
C1 -237.9 56.1 -47.7 0.0 0.0 0.0 0.145 -0.736 -0.659 0
C2 -121.1 -36.6 -59.7 0.0 0.0 0.0 2.411 -8.355 -7.079 0
O3 -102.9 -140.9 -157.1 3.0 -17.4 -16.3 -1.504 10.350 9.947 173
O4 -31.3 -12.4 40.0 0.0 0.0 0.0 -1.226 -1.052 -2.255 0
N5 77.5 -104.9 38.3 0.0 0.0 0.0 0.313 -0.207 0.190 0
C6 201.8 -44.1 40.6 0.0 0.0 0.0 0.205 0.092 0.034 0
N7 204.4 80.7 89.1 0.0 0.0 0.0 -0.134 -0.044 -0.012 0
S8 334.3 -130.4 -6.1 0.0 0.0 0.0 -0.138 0.025 0.031 0
H9 -304.5 18.1 29.5 0.0 0.0 0.0 -0.029 -0.079 0.024 0
H10 -205.6 155.7 -18.8 0.0 0.0 0.0 0.158 -0.017 -0.023 0
H11 -290.6 58.5 -142.4 0.0 0.0 0.0 -0.026 0.009 0.026 0
H12 65.0 -168.7 -39.8 0.0 0.0 0.0 -0.285 -0.092 -0.262 0
H13 293.8 124.2 100.4 0.0 0.0 0.0 0.069 0.052 0.006 0
H14 120.3 127.4 117.6 0.0 0.0 0.0 0.045 0.055 0.032 0

Sum of the work: 173 zJ. Energy above the relaxed shape: 228 zJ

**CC#CCOCC(F)F**

atom x y z dx dy dz Fx Fy Fz work
C1 61.0 -207.9 263.0 -9.3 -6.1 -7.6 7.406 2.725 1.372 48
C2 -8.4 -106.4 184.6 2.2 13.7 3.7 0.025 -3.466 0.032 24
C3 -82.0 -53.7 105.6 -3.9 -1.6 -1.9 -0.120 1.691 1.006 2
C4 -160.5 32.4 20.8 -2.4 1.7 3.9 0.541 0.148 -0.246 1
O5 -75.6 123.0 -51.2 5.1 -1.3 4.7 -6.848 3.155 5.394 7
C6 9.9 73.4 -132.5 -0.6 11.0 10.6 3.053 -4.382 -8.526 70
C7 78.4 174.4 -212.3 -0.2 2.6 8.4 1.240 -1.808 -6.688 31
F8 179.1 105.4 -287.2 0.2 -11.8 7.0 -1.926 1.047 1.686 0
F9 -0.4 231.9 -314.9 7.5 2.4 -7.5 1.477 -0.854 3.618 9
H10 146.1 -134.7 323.6 -3.5 7.6 8.0 -2.981 -3.824 -2.362 19
H11 4.6 -247.6 344.3 -4.4 -5.1 -6.5 -1.012 -0.594 0.352 -3
H12 123.0 -293.4 207.6 7.0 -8.7 -9.4 -2.589 3.373 1.502 31
H13 -211.4 -38.6 -40.5 2.1 -5.1 11.9 -0.797 -0.129 -2.216 14
H14 -240.5 88.1 71.3 -10.5 -1.6 -2.1 1.144 0.233 0.058 6
H15 85.2 8.1 -96.5 -1.0 2.3 -8.3 1.413 -0.898 1.738 9
H16 -23.1 20.5 -225.2 17.0 24.9 -11.7 -1.999 -1.253 1.329 40
H17 130.6 239.5 -155.3 10.8 -10.3 1.7 1.973 4.835 1.950 13

Sum of the work: 321 zJ. Energy above the relaxed shape: 328 zJ